**Bond dissociation enthalpy by substituent, calculated (gas phase, 298.15 K, machine-learned potential, ±0.03 eV)**

substituent	molecule	product	bond dissociation enthalpy (eV)
isopropyl	CC(C)c1ncccc1-c1ccccc1	CC(C)c1n[c]ccc1-c1ccccc1 + [H]	4.630
ethynyl	C#Cc1ncccc1-c1ccccc1	C#Cc1n[c]ccc1-c1ccccc1 + [H]	4.658
amino	Nc1ncccc1-c1ccccc1	Nc1n[c]ccc1-c1ccccc1 + [H]	4.664
H	c1ccc(-c2cccnc2)cc1 (3-phenylpyridine)	[c]1ccc(-c2ccccc2)cn1 + [H]	4.667
methoxycarbonyl	COC(=O)c1ncccc1-c1ccccc1	COC(=O)c1n[c]ccc1-c1ccccc1 + [H]	4.684
methylperoxy	COOc1ncccc1-c1ccccc1	COOc1n[c]ccc1-c1ccccc1 + [H]	4.697
chloro	Clc1ncccc1-c1ccccc1	Clc1n[c]ccc1-c1ccccc1 + [H]	4.700
nitro	O=[N+]([O-])c1ncccc1-c1ccccc1	O=[N+]([O-])c1n[c]ccc1-c1ccccc1 + [H]	4.747